Bonds broken and formed (calculated, gas phase, 298.15 K, bond dissociation enthalpies in kcal/mol, machine-learned potential, ±0.5 kcal/mol):

OOCC=Cc1ccc(Cl)cc1 + CCl → CC=CCOO + Clc1ccc(Cl)cc1: ΔH 2.0 kcal/mol
  broken: C-C in OOCC=Cc1ccc(Cl)cc1 117.8, C-Cl in CCl 83.6
  formed: C-C in CC=CCOO 102.5, C-Cl in Clc1ccc(Cl)cc1 96.9

C#CC=CCS + C → CC#CC=CCS + [H][H]: ΔH 8.0 kcal/mol
  broken: C-H in C#CC=CCS 130.1, C-H in C 104.7
  formed: C-C in CC#CC=CCS 122.7, H-H in [H][H] 104.1

C#CCC=CCS + BrBr → C#CCBr + SCC=CBr: ΔH -1.4 kcal/mol
  broken: C-C in C#CCC=CCS 90.0, Br-Br in BrBr 46.0
  formed: C-Br in C#CCBr 56.5, C-Br in SCC=CBr 80.9